# Computed conformers of CC(=O)Nc1ccc2cc(CO)ccc2c1 (gas phase, atoms numbered as in the SMILES, hydrogens last, ±0.1 kcal/mol)

{"conformer": "1", "shape": "C1-C2-N4-C5 178°; C2-N4-C5-C6 180°; C9-C10-C11-O12 -21°; C10-C11-O12-H26 -60°", "delta_e_kcal_per_mol": 0.00}
{"conformer": "2", "shape": "C1-C2-N4-C5 176°; C2-N4-C5-C6 8°; C9-C10-C11-O12 -123°; C10-C11-O12-H26 55°", "delta_e_kcal_per_mol": 0.21}
{"conformer": "3", "shape": "C1-C2-N4-C5 -177°; C2-N4-C5-C6 178°; C9-C10-C11-O12 77°; C10-C11-O12-H26 49°", "delta_e_kcal_per_mol": 0.52}
{"conformer": "4", "shape": "C1-C2-N4-C5 176°; C2-N4-C5-C6 -177°; C9-C10-C11-O12 -129°; C10-C11-O12-H26 -172°", "delta_e_kcal_per_mol": 0.95}
{"conformer": "5", "shape": "C1-C2-N4-C5 175°; C2-N4-C5-C6 10°; C9-C10-C11-O12 1°; C10-C11-O12-H26 -180°", "delta_e_kcal_per_mol": 1.34}